Geometry and vibrations (computed, gas phase, Å, at the energy minimum):

C[C@@H](O[C@@]1(CCCO)OCC[C@@H]1OCCl)C(F)F, C11H19ClF2O4:

Vibrational wavenumbers, cm⁻¹: 15, 36, 44, 47, 73, 78, 81, 99, 119, 145, 165, 184, 203, 213, 234, 255, 267, 272, 303, 334, 342, 372, 389, 454, 470, 494, 502, 569, 625, 684, 692, 695, 726, 782, 823, 875, 884, 901, 911, 915, 946, 975, 1001, 1020, 1027, 1048, 1066, 1082, 1097, 1107, 1110, 1118, 1138, 1159, 1163, 1178, 1188, 1198, 1215, 1227, 1259, 1271, 1290, 1306, 1336, 1341, 1353, 1354, 1360, 1366, 1388, 1390, 1403, 1405, 1420, 1423, 1425, 1433, 1486, 1490, 1497, 1507, 1510, 1510, 1519, 1535, 3025, 3040, 3056, 3059, 3061, 3071, 3079, 3080, 3082, 3096, 3109, 3112, 3114, 3139, 3142, 3147, 3150, 3180, 3838
Zero-point energy: 8.338 eV
Entropy at 298.15 K (vibrations below 60 cm^-1 counted as 60): 608.5 J/(mol K)
Rotational constants (GHz): 0.445, 0.241, 0.186

37
C[C@@H](O[C@@]1(CCCO)OCC[C@@H]1OCCl)C(F)F
H 2.698 -2.186 -2.763
O -1.277 -3.851 0.937
H 0.401 -1.983 0.244
Cl 4.444 -0.930 -1.804
C 0.304 2.152 2.659
H -1.813 -1.202 1.104
H -0.331 2.792 -1.754
O 0.203 0.463 1.016
H 1.362 2.332 2.480
C -2.096 -3.061 0.086
H -1.969 -3.484 -0.911
C -1.700 -1.595 0.092
O -0.642 0.847 -1.147
C 1.612 0.274 -0.904
H 2.308 1.955 -2.077
O 1.840 -0.522 -2.067
H -0.206 2.462 0.594
H -2.388 -1.044 -0.554
H -0.155 3.065 3.031
H -3.148 -3.166 0.361
C -1.865 1.584 1.531
H 0.205 1.373 3.410
H 1.678 2.376 -0.475
C 1.546 1.725 -1.338
H -1.408 -3.546 1.838
C -0.270 -1.398 -0.386
F -2.169 0.798 2.598
H -2.353 1.174 0.651
H 2.364 0.069 -0.145
C 0.128 1.813 -1.888
C -0.359 1.712 1.371
C 2.743 -1.541 -1.894
H 2.589 -2.098 -0.972
H -0.172 -1.761 -1.410
F -2.387 2.816 1.782
H 0.090 1.541 -2.942
C 0.194 0.043 -0.356

C[C@@H](O[C@]1(CCCO)OCC[C@@H]1OCCl)C(F)F, C11H19ClF2O4:

Vibrational wavenumbers, cm⁻¹: 24, 34, 48, 57, 72, 80, 97, 113, 142, 167, 184, 195, 200, 226, 241, 262, 272, 306, 322, 356, 402, 412, 455, 470, 504, 523, 547, 570, 598, 632, 659, 702, 709, 774, 818, 853, 878, 895, 910, 953, 967, 993, 1013, 1018, 1032, 1053, 1061, 1077, 1094, 1111, 1116, 1126, 1145, 1167, 1178, 1190, 1196, 1209, 1230, 1238, 1258, 1274, 1294, 1312, 1325, 1340, 1359, 1364, 1376, 1393, 1398, 1401, 1406, 1408, 1413, 1415, 1450, 1457, 1473, 1477, 1499, 1502, 1511, 1515, 1518, 1536, 2990, 3027, 3035, 3037, 3047, 3058, 3071, 3076, 3087, 3093, 3101, 3112, 3125, 3140, 3145, 3147, 3149, 3192, 3769
Zero-point energy: 8.366 eV
Entropy at 298.15 K (vibrations below 60 cm^-1 counted as 60): 594.4 J/(mol K)
Rotational constants (GHz): 0.375, 0.339, 0.242

37
C[C@@H](O[C@]1(CCCO)OCC[C@@H]1OCCl)C(F)F
H 1.734 1.987 0.223
C 1.811 -0.494 -0.225
H -1.943 -0.021 0.760
F -3.892 0.804 -0.739
H 2.128 -0.050 -1.172
C 0.288 0.997 2.390
C 0.515 0.192 0.191
H -0.426 0.866 3.199
H 2.712 -2.303 -0.862
C -1.850 -0.257 -0.300
H -1.074 2.283 1.325
C -2.572 0.832 -1.071
H 0.385 3.120 1.876
C -2.417 -1.632 -0.582
H -0.008 2.698 -2.853
C -0.002 2.180 1.492
O 0.186 -0.146 1.534
O 0.062 2.418 -0.882
H 1.926 -3.864 0.676
H 2.355 -2.458 1.645
C 1.773 -2.013 -0.384
H -2.189 1.830 -0.879
H -2.290 -1.873 -1.635
H -3.476 -1.667 -0.337
O 0.340 -2.896 1.427
O -0.478 -0.265 -0.687
C 1.650 -2.834 0.894
C 0.594 2.160 -2.132
H 1.295 1.049 2.811
F -2.488 0.606 -2.408
C 0.667 1.748 0.204
H 0.635 1.100 -2.361
H -1.880 -2.367 0.014
H 0.968 -2.295 -1.063
H 0.113 -2.002 1.703
Cl 2.278 2.782 -2.305
H 2.569 -0.212 0.512

C[C@@H](O[C@@]1(CO)CC[C@H]2SCCCC[C@@H]2O1)/C(N)=C\C(N)=O, C15H26N2O4S:

Vibrational wavenumbers, cm⁻¹: 19, 35, 48, 50, 65, 80, 116, 130, 151, 156, 175, 183, 203, 219, 226, 251, 262, 271, 283, 291, 310, 316, 326, 337, 371, 376, 397, 402, 412, 447, 460, 466, 485, 506, 516, 533, 544, 550, 612, 661, 671, 683, 692, 757, 769, 794, 804, 815, 816, 834, 867, 885, 909, 918, 939, 957, 967, 997, 1012, 1026, 1041, 1060, 1072, 1089, 1091, 1104, 1108, 1126, 1133, 1135, 1140, 1154, 1165, 1177, 1207, 1218, 1234, 1244, 1253, 1278, 1280, 1286, 1298, 1324, 1333, 1344, 1350, 1365, 1372, 1380, 1392, 1395, 1398, 1401, 1406, 1407, 1432, 1436, 1456, 1477, 1481, 1487, 1488, 1494, 1499, 1500, 1505, 1515, 1622, 1625, 1670, 1717, 3017, 3024, 3026, 3039, 3042, 3047, 3047, 3048, 3055, 3057, 3067, 3078, 3094, 3095, 3103, 3108, 3110, 3130, 3143, 3152, 3219, 3585, 3604, 3713, 3739, 3806
Zero-point energy: 11.262 eV
Entropy at 298.15 K (vibrations below 60 cm^-1 counted as 60): 652.4 J/(mol K)
Rotational constants (GHz): 0.298, 0.246, 0.173

48
C[C@@H](O[C@@]1(CO)CC[C@H]2SCCCC[C@@H]2O1)/C(N)=C\C(N)=O
H -1.403 -0.001 -4.077
H 4.353 1.356 -2.384
H -0.886 -0.267 3.895
N 3.699 0.622 -2.578
N 3.209 0.363 2.150
O 0.680 -0.453 2.087
H -0.650 2.553 1.749
H 3.953 1.028 2.244
H -3.718 -2.505 -1.504
H -3.783 -0.159 -0.508
H -2.600 1.054 3.006
H 2.374 -2.447 1.917
C 2.726 0.076 0.910
H 2.409 -2.516 0.141
H -3.238 -1.436 0.577
H -3.615 -0.757 -3.166
C -1.678 -0.144 -0.022
H -2.500 -2.047 -3.584
C -0.218 1.847 -0.221
H 0.922 -0.574 0.022
H 3.336 0.547 -3.510
C -2.979 -0.875 -0.322
H -0.858 -0.736 -0.435
C -2.681 -1.238 -2.871
H -1.984 -2.504 -1.281
H 0.896 -2.823 1.017
H -0.152 2.880 -0.563
H 0.544 1.286 -0.764
C -0.006 1.800 1.290
H 4.288 1.003 -0.141
H -0.601 -0.563 -2.630
H 0.030 1.254 3.933
C -0.379 0.481 1.971
C -2.841 -1.856 -1.485
H 2.549 0.297 2.906
O -1.937 1.492 3.548
S -1.963 1.415 -2.334
O 1.935 -0.578 -1.859
O -1.536 -0.107 1.410
C 1.813 -2.237 1.007
C 3.368 0.438 -0.229
C -0.770 0.714 3.430
C -1.559 -0.214 -3.020
H -2.366 1.860 -0.069
C 1.464 -0.762 0.935
H 1.022 2.048 1.553
C -1.585 1.274 -0.564
C 2.914 0.110 -1.579

C[C@@H](O[C@@]1(CO)CCCNC1)[Si](C)(C)C, C11H25NO2Si:

Vibrational wavenumbers, cm⁻¹: 29, 45, 69, 100, 103, 132, 150, 155, 160, 170, 173, 179, 200, 209, 222, 231, 256, 278, 298, 321, 344, 386, 391, 452, 461, 474, 501, 563, 591, 624, 677, 690, 700, 711, 734, 763, 771, 777, 847, 861, 862, 870, 877, 883, 901, 960, 976, 1000, 1004, 1020, 1060, 1082, 1095, 1119, 1132, 1148, 1173, 1219, 1222, 1234, 1272, 1274, 1285, 1286, 1293, 1341, 1347, 1350, 1356, 1379, 1386, 1390, 1397, 1406, 1441, 1457, 1460, 1461, 1469, 1471, 1477, 1481, 1487, 1491, 1496, 1498, 1505, 1509, 1512, 3008, 3010, 3017, 3026, 3027, 3028, 3029, 3030, 3032, 3041, 3072, 3081, 3090, 3105, 3106, 3108, 3110, 3111, 3112, 3112, 3116, 3117, 3118, 3525, 3794
Zero-point energy: 9.642 eV
Entropy at 298.15 K (vibrations below 60 cm^-1 counted as 60): 582.1 J/(mol K)
Rotational constants (GHz): 0.840, 0.320, 0.299

40
C[C@@H](O[C@@]1(CO)CCCNC1)[Si](C)(C)C
Si 1.044 -2.254 0.589
H 0.084 3.489 0.346
H 3.181 -2.447 -0.640
C -1.776 1.513 -0.158
H 0.377 2.285 -3.296
H 2.019 -1.143 2.563
H 0.140 0.347 -1.840
H -0.065 -4.024 -0.758
H 0.354 3.390 -1.935
N -2.190 2.590 -1.048
H 1.271 -4.687 0.178
H 1.495 1.292 -1.248
H 1.944 -1.722 -1.665
H -2.226 1.668 0.821
C 1.738 -2.168 2.318
C -1.574 -1.415 1.397
H -0.264 -4.335 0.967
H -0.781 -1.056 -0.566
H -1.886 3.343 -2.961
C 2.344 -1.746 -0.650
C 0.321 2.533 0.808
H 2.733 -0.755 -0.417
H 1.012 -2.506 3.059
H -1.958 -2.409 1.161
H 2.626 -2.795 2.415
O 0.105 0.243 0.805
H 1.410 2.423 0.827
C 0.411 1.299 -1.375
C -0.255 1.376 -0.003
C 0.438 -3.983 0.210
H -2.396 -0.705 1.314
H -1.935 1.591 -2.838
C -1.556 2.498 -2.357
C -0.034 2.435 -2.296
H -2.176 0.584 -0.571
H -0.124 1.671 2.450
C -0.422 -1.056 0.469
H -1.985 3.486 -0.624
O -0.207 2.570 2.116
H -1.237 -1.420 2.434